Computed electron affinities of radicals (isolated molecules, 298.15 K, ±2 kJ/mol)

radical	anion	electron affinity (kJ/mol)
CCC1CCC(=O)[C](OC)C1	CCC1CCC(=O)[C-](OC)C1	129
CCC1CCC(=O)[C](SC)C1	CCC1CCC(=O)[C-](SC)C1	166
CCC1C[CH]C(=O)C(SC)C1	CCC1C[CH-]C(=O)C(SC)C1	173
CCC1C[CH]C(=O)C(OC)C1	CCC1C[CH-]C(=O)C(OC)C1	174
CCC1C[CH]C(=O)C(c2ccccc2)C1	CCC1C[CH-]C(=O)C(c2ccccc2)C1	178
CCC1CCC(=O)[C](c2ccccc2)C1	CCC1CCC(=O)[C-](c2ccccc2)C1	196
CCC1C[CH]C(=O)C([N+](=O)[O-])C1	CCC1C[CH-]C(=O)C([N+](=O)[O-])C1	219